**Calculated geometry (isolated molecules, Å, at the energy minimum)**

28
C8H13BN2O3S
H -1.5689 2.3259 -1.4751
O 0.2848 -0.4412 -2.0065
N -1.0316 -1.0813 0.4722
O -2.4214 0.8500 1.9147
O -1.7989 3.0823 1.4920
H -2.1931 -0.0446 1.6023
H 1.0804 -2.4699 -0.5514
H 0.2382 2.0417 0.1540
C 2.2266 -2.7038 1.7138
S 1.1282 -0.1965 1.8056
H -0.8030 0.7028 -3.2669
H 1.6990 0.4968 -0.8491
C -0.5785 1.3143 0.1671
C -1.2379 1.3151 -1.2328
B -1.6451 1.7470 1.2626
C 2.2303 -1.4391 0.9852
C 0.9973 -0.3471 -0.7994
H -0.6836 -1.9277 0.9034
H 0.5241 1.5562 -2.4559
H -1.3573 -1.3223 -0.4588
H 2.5929 -1.7811 -1.1360
H 3.2386 -1.0317 1.0116
N 2.2070 -3.7195 2.2676
C 1.7493 -1.6149 -0.4706
C 0.0374 -0.0752 0.3670
H -2.4980 3.2481 2.1289
C -0.2876 0.8326 -2.3186
H -2.1293 0.6833 -1.2268

Structure: N#C[C@H]1C[C@H]2OCC[C@@H](B(O)O)[C@]2(N)S1

28
C8H13BN2O3S
C 0.1050 2.4630 0.0982
C -0.4174 -1.2881 -0.4262
H 0.2568 2.7073 2.2543
C 1.5761 -0.3894 -1.6163
H 2.6441 -0.4739 -1.8013
H 1.0513 -0.3966 -2.5809
C -0.6968 0.1374 0.0716
H -0.8913 2.8891 0.2074
N -2.1513 0.3380 0.0599
C 0.6166 2.0321 1.4804
H -2.4038 1.2199 0.4855
N 3.2255 2.0114 1.7106
O 1.4005 0.8763 -0.9934
H -0.9562 -1.3627 -1.3855
H -2.5375 -1.3253 1.0206
C 2.0769 1.9982 1.5782
H -0.4811 1.3567 -1.6935
S -0.1145 0.3832 1.7938
H -0.8795 -4.2247 1.1488
H 1.2104 -2.4656 -1.1993
C 1.0647 -1.4960 -0.7238
B -1.0484 -2.4106 0.5117
H -2.4985 0.3296 -0.8939
C 0.0586 1.2072 -0.7465
O -2.1977 -2.2169 1.2051
O -0.4085 -3.6104 0.5812
H 0.7580 3.2083 -0.3511
H 1.6381 -1.4976 0.2044

Structure: N#C[C@H]1C[C@H]2OCC[C@@H](B(O)O)[C@@]2(N)S1

10
C3H6O
C 0.1814 -1.0721 0.5655
H 0.7070 -1.3437 -0.3507
C -0.2686 1.1836 -0.4739
H 0.7299 0.0979 -1.6804
H 0.8892 -1.1909 1.3858
H -0.9181 0.6606 1.4022
H -0.6093 -1.8086 0.7091
H -0.6983 2.1721 -0.4250
C -0.3763 0.3165 0.5328
O 0.3632 0.9847 -1.6653

Structure: C/C=C\O

22
C4H11O5PS
H -1.3638 2.2866 3.2482
O 0.8966 -1.2817 -2.1452
C 0.4909 -3.0109 -0.2055
S -0.2010 -2.1123 -1.5940
H -2.1209 2.4023 1.6413
H 2.0395 0.6280 -1.8221
O -0.8204 1.8674 -0.7784
O -0.5527 -0.3609 0.4174
H -1.9360 0.8140 2.4327
H -2.0496 -1.6139 -0.1781
H -1.6686 -0.2832 -1.3222
H 1.6422 2.3485 -1.5616
H 3.1520 1.6746 -0.8920
O -0.1811 1.6653 1.7265
C -1.2583 -1.0059 -0.6168
H -0.3041 -3.5406 0.3169
P -0.0660 1.1580 0.2477
H 1.2007 -3.7189 -0.6240
O 1.4820 1.1221 0.1104
C -1.4911 1.7970 2.2897
C 2.1173 1.4676 -1.1401
H 0.9925 -2.3030 0.4492

Structure: COP(=O)(OC)OC[S@](C)=O

49
C16H26N4O2S
C 3.3423 1.5423 -0.6130
H 0.5732 1.5917 -2.3650
N -0.4956 0.2349 1.1277
H -0.1657 -2.4320 4.2236
H -5.7961 -4.1677 -1.2174
H 0.4178 -2.2261 0.1131
O -2.2339 -1.8759 -0.0341
H 4.2511 2.1297 -0.7616
H 2.6172 4.4800 -1.0097
C 0.6533 0.9521 1.0354
C 0.4735 4.0021 -1.1861
N -5.6885 -2.1121 -1.4026
O 1.4763 0.9543 1.9403
C 3.0740 0.6684 -1.8353
C 0.8100 1.7814 -0.2369
C 0.6097 0.9273 -1.4973
H -1.1714 2.6971 -0.5087
H 1.5562 -0.6953 -2.5630
H 3.0398 1.2786 -2.7420
C -1.3953 -3.0545 0.3794
H 1.0660 -1.7575 2.2149
C 1.7474 -0.0690 -1.6902
C -0.3973 -2.9023 3.2691
C -3.4352 -2.1887 -0.4833
H 2.2395 3.3373 -2.2782
C -0.7477 -0.6490 2.2413
H -1.4679 -3.1114 3.2606
H -1.8215 -0.8254 2.2953
H 0.0105 3.9387 -2.1702
H -0.4311 -0.1492 3.1558
H 0.3168 5.0188 -0.8308
C 1.9743 3.6387 -1.2642
H -1.3155 -3.6739 -0.5088
C -5.1990 -3.2797 -1.0753
C -0.1563 2.9782 -0.2240
C 2.1817 2.4764 -0.2808
H -0.3566 0.4172 -1.4746
H 3.5166 0.8984 0.2513
H 3.8910 -0.0420 -1.9677
H 2.3527 2.8870 0.7158
C 0.0024 -1.9816 2.1287
H -0.1991 3.3846 0.7883
S -4.5251 -0.9780 -1.0576
H -1.9637 -3.5731 1.1452
H 0.1400 -3.8459 3.2055
H -1.0938 0.1503 0.3268
N -3.9393 -3.3912 -0.5538
H 1.8063 -0.7348 -0.8210
N -0.1439 -2.6493 0.8350

Structure: C[C@H](CNC(=O)[C@]12CCCC[C@H]1CCC2)NCOc1ncns1

32
C14H15FO2
C -3.0482 -3.5791 2.2936
C 0.5628 -0.0163 1.3373
H -0.3785 2.8529 -0.3317
O 1.4132 0.8571 -0.7117
C -2.8039 -3.5741 0.9346
C -0.0083 3.2337 -1.2838
H -0.3616 4.2481 -1.4382
H 0.6250 -0.0588 2.4186
C 2.1763 1.8497 -1.3511
C 1.4945 3.2238 -1.2944
C 1.5157 0.9331 0.6935
H 3.1556 1.9622 -0.8718
H -0.3889 2.5680 -2.0577
C -1.2555 -1.7271 1.2626
H 2.5431 0.7032 1.0024
H 1.2674 -0.2910 -2.8101
C -1.9065 -2.6401 0.4293
H 1.3062 1.9544 1.0413
C 2.3655 1.5004 -2.7972
H -1.0762 -1.0519 3.3005
C -1.5426 -1.7616 2.6320
C -0.3054 -0.7790 0.6681
H 2.9520 2.2142 -3.3621
H 2.0139 0.2270 -4.4269
H -3.3067 -4.2838 0.2950
C -2.4344 -2.6855 3.1554
H -2.6651 -2.7158 4.2097
F -3.9151 -4.4724 2.7978
H -0.3087 -0.7180 -0.4133
C 1.8491 0.4203 -3.3773
H -1.7021 -2.6223 -0.6329
O 2.1675 4.2290 -1.3116

Structure: C=C[C@H](OC/C=C/c1ccc(F)cc1)C(C)=O